Calculated positions (bohr) and forces (hartree/bohr, ±0.00018), a distorted molecule. Atoms in the order of the SMILES, hydrogens last

O=C(C[N+](=O)[O-])OCCl

Energy above the relaxed shape: 0.0138 hartree

13
positions, forces
O -1.405 1.486 -1.682 -0.0001 0.0003 -0.0005
C -0.194 0.293 -0.204 -0.0010 0.0017 0.0008
C -1.116 -1.957 1.290 -0.0540 0.1014 0.0411
N -3.888 -2.218 0.924 -0.0005 0.0024 0.0018
O -4.599 -3.693 -0.695 0.0007 -0.0001 0.0000
O -5.229 -0.909 2.265 -0.0004 -0.0006 -0.0006
O 2.251 0.723 0.400 0.0002 -0.0004 0.0003
C 3.434 2.667 -0.993 0.0005 -0.0003 -0.0002
Cl 4.569 1.508 -3.918 0.0001 0.0000 -0.0001
H -0.763 -1.687 3.292 -0.0007 0.0015 -0.0001
H -0.324 -3.462 0.684 0.0556 -0.1062 -0.0426
H 2.114 4.178 -1.390 -0.0002 0.0005 0.0000
H 5.039 3.276 0.114 -0.0001 0.0000 0.0001